**Vibrations, computed (isolated molecules, harmonic)**

C=CC[C@H](C[S@@](C)=O)N=O, C6H11NO2S

Frequencies (harmonic, cm-1): 37, 52, 56, 80, 82, 140, 208, 213, 262, 296, 328, 364, 386, 415, 452, 593, 654, 701, 723, 815, 901, 928, 944, 949, 964, 1002, 1018, 1038, 1085, 1107, 1125, 1204, 1249, 1271, 1288, 1327, 1334, 1352, 1376, 1434, 1455, 1459, 1475, 1491, 1593, 1695, 3034, 3042, 3044, 3067, 3088, 3115, 3143, 3148, 3155, 3160, 3239
Zero-point energy: 438 kJ/mol
Entropy at 298.15 K (vibrations below 60 cm^-1 counted as 60): 464.4 J/(mol K)
Rotational constants (GHz): 1.309, 0.767, 0.559

C=CC[C@H](Cc1cccs1)N=O, C9H11NOS

Frequencies (harmonic, cm-1): 29, 40, 59, 89, 94, 108, 198, 254, 295, 317, 356, 414, 451, 499, 572, 577, 628, 688, 709, 712, 763, 831, 851, 869, 878, 915, 927, 944, 981, 1025, 1040, 1063, 1094, 1099, 1151, 1168, 1214, 1262, 1279, 1292, 1322, 1346, 1361, 1377, 1399, 1459, 1482, 1484, 1486, 1582, 1585, 1692, 3033, 3045, 3056, 3087, 3100, 3139, 3168, 3210, 3225, 3233, 3256
Zero-point energy: 478 kJ/mol
Entropy at 298.15 K (vibrations below 60 cm^-1 counted as 60): 465.9 J/(mol K)
Rotational constants (GHz): 1.206, 0.581, 0.436

C=CC[C@H](Cc1ccncc1)N=O, C10H12N2O

Frequencies (harmonic, cm-1): 26, 62, 73, 98, 109, 130, 193, 252, 265, 329, 379, 388, 427, 465, 496, 622, 634, 677, 691, 758, 788, 818, 850, 892, 895, 922, 943, 959, 984, 1006, 1009, 1013, 1031, 1094, 1102, 1107, 1155, 1208, 1218, 1240, 1248, 1257, 1285, 1310, 1330, 1358, 1379, 1388, 1447, 1461, 1480, 1484, 1533, 1598, 1609, 1649, 1695, 3020, 3048, 3058, 3096, 3110, 3135, 3145, 3170, 3174, 3194, 3196, 3237
Zero-point energy: 535 kJ/mol
Entropy at 298.15 K (vibrations below 60 cm^-1 counted as 60): 462.3 J/(mol K)
Rotational constants (GHz): 1.061, 0.662, 0.477